# Effects of one substituent (computed, gas phase, 298.15 K, from a machine-learned potential, ±2 kJ/mol)

## Bond dissociation enthalpy

substituent    molecule                 product                            bond dissociation enthalpy (kJ/mol)
ethynyl        C#CCNC(=O)NCN(C)C        C#C[CH2] + CN(C)CNC([NH])=O        331
fluoro         CN(C)CNC(=O)NCF          CN(C)CNC([NH])=O + [CH2]F          412
hydroxy        CN(C)CNC(=O)NCO          CN(C)CNC([NH])=O + [CH2]O          401
ethyl          CCCNC(=O)NCN(C)C         [CH2]CC + CN(C)CNC([NH])=O         387
hydroxymethyl  CN(C)CNC(=O)NCCO         CN(C)CNC([NH])=O + [CH2]CO         398
bromo          CN(C)CNC(=O)NCBr         CN(C)CNC([NH])=O + [CH2]Br         393
benzyl         CN(C)CNC(=O)NCCc1ccccc1  CN(C)CNC([NH])=O + [CH2]Cc1ccccc1  399
formyl         CN(C)CNC(=O)NCC=O        CN(C)CNC([NH])=O + [CH2]C=O        358

substituent  molecule                 product                            bond dissociation enthalpy (kJ/mol)
aminomethyl  CC(=O)NCC(C)(C)CN        [CH2]C(C)(CN)CNC(C)=O + [H]        425
methylthio   CSC(C)(C)CNC(C)=O        [CH2]C(C)(CNC(C)=O)SC + [H]        422
cyano        CC(=O)NCC(C)(C)C#N       [CH2]C(C)(C#N)CNC(C)=O + [H]       433
mercapto     CC(=O)NCC(C)(C)S         [CH2]C(C)(S)CNC(C)=O + [H]         423
acetoxy      CC(=O)NCC(C)(C)OC(C)=O   [CH2]C(C)(CNC(C)=O)OC(C)=O + [H]   434
methyl       CC(=O)NCC(C)(C)C         [CH2]C(C)(C)CNC(C)=O + [H]         429
carboxy      CC(=O)NCC(C)(C)C(=O)O    [CH2]C(C)(CNC(C)=O)C(=O)O + [H]    428
phenyl       CC(=O)NCC(C)(C)c1ccccc1  [CH2]C(C)(CNC(C)=O)c1ccccc1 + [H]  427

## Proton affinity

substituent     molecule                       product                             proton affinity (kJ/mol)
methyl          CC(=O)CCNC(=O)C(C)N            CC(=O)CCNC(=O)C(C)[NH3+]            964
fluoro          CC(=O)CCNC(=O)C(N)F            CC(=O)CCNC(=O)C([NH3+])F            909
propynyl        CC#CC(N)C(=O)NCCC(C)=O         CC#CC([NH3+])C(=O)NCCC(C)=O         965
4-fluorophenyl  CC(=O)CCNC(=O)C(N)c1ccc(F)cc1  CC(=O)CCNC(=O)C([NH3+])c1ccc(F)cc1  956
vinyl           C=CC(N)C(=O)NCCC(C)=O          C=CC([NH3+])C(=O)NCCC(C)=O          959
H               CC(=O)CCNC(=O)CN               CC(=O)CCNC(=O)C[NH3+]               949
2-furyl         CC(=O)CCNC(=O)C(N)c1ccco1      CC(=O)CCNC(=O)C([NH3+])c1ccco1      960